Isomers of C2H2ClN (computed, gas phase, 298.15 K, ±0.9 kJ/mol)

isomer: ΔH relative to the lowest isomer listed (kJ/mol)
- Cl[C@@H]1C=N1: 155
- [C-]#[N+]CCl: 92
- N#CCCl: 0